Calculated heats of reaction (isolated molecules, 298.15 K, from a machine-learned potential, ±3 kJ/mol)

reaction: type; heat of reaction (kJ/mol)
NC(=O)c1ccc(Cc2ccccc2)s1 + ClCl -> NC(=O)c1ccc(Cc2ccccc2Cl)s1 + Cl: chlorination of the aromatic ring; -124
NC(=O)c1ccc(Cc2ccccc2)s1 + ClCl -> NC(=O)c1cc(Cl)c(Cc2ccccc2)s1 + Cl: chlorination of the aromatic ring; -118
NC(=O)c1ccc(Cc2ccccc2)s1 + O[N+](=O)[O-] -> NC(=O)c1ccc(Cc2ccc([N+](=O)[O-])cc2)s1 + O: nitration of the aromatic ring with nitric acid; -127
NC(=O)c1ccc(Cc2ccccc2)s1 + ClCl -> NC(=O)c1ccc(C(Cl)c2ccccc2)s1 + Cl: chlorination of a saturated carbon; -115
NC(=O)c1ccc(Cc2ccccc2)s1 + C -> Cc1ccc(C(N)=O)s1 + Cc1ccccc1: exchange of groups with methane; 11
NC(=O)c1ccc(Cc2ccccc2)s1 + O -> N + O=C(O)c1ccc(Cc2ccccc2)s1: hydrolysis of the C(=O)-N bond; 1
NC(=O)c1ccc(Cc2ccccc2)s1 + C -> Cc1ccc(Cc2ccccc2)s1 + NC=O: exchange of groups with methane; 36
NC(=O)c1ccc(Cc2ccccc2)s1 + O[N+](=O)[O-] -> NC(=O)c1ccc(Cc2cccc([N+](=O)[O-])c2)s1 + O: nitration of the aromatic ring with nitric acid; -127
NC(=O)c1ccc(F)s1 + ClCl -> NC(=O)c1sc(F)cc1Cl + Cl: chlorination of the aromatic ring; -116
NC(=O)c1ccc(F)s1 + O[N+](=O)[O-] -> NC(=O)c1cc([N+](=O)[O-])c(F)s1 + O: nitration of the aromatic ring with nitric acid; -100
NC(=O)c1ccc(F)s1 + C -> Cc1ccc(F)s1 + NC=O: exchange of groups with methane; 36
NC(=O)c1ccc(F)s1 + O[N+](=O)[O-] -> NC(=O)c1sc(F)cc1[N+](=O)[O-] + O: nitration of the aromatic ring with nitric acid; -107
NC(=O)c1ccc(F)s1 + O -> N + O=C(O)c1ccc(F)s1: hydrolysis of the C(=O)-N bond; 1
NC(=O)c1ccc(F)s1 + ClCl -> NC(=O)c1cc(Cl)c(F)s1 + Cl: chlorination of the aromatic ring; -106
NCc1ccc(-c2ccccc2)s1 + O[N+](=O)[O-] -> NCc1ccc(-c2ccc([N+](=O)[O-])cc2)s1 + O: nitration of the aromatic ring with nitric acid; -128
NCc1ccc(-c2ccccc2)s1 + ClCl -> NCc1ccc(-c2cccc(Cl)c2)s1 + Cl: chlorination of the aromatic ring; -123
NCc1ccc(-c2ccccc2)s1 + ClCl -> NC(Cl)c1ccc(-c2ccccc2)s1 + Cl: chlorination of a saturated carbon; -142
NCc1ccc(-c2ccccc2)s1 + C -> CN + Cc1ccc(-c2ccccc2)s1: exchange of groups with methane; 17
NCc1ccc(-c2ccccc2)s1 + ClCl -> NCc1cc(Cl)c(-c2ccccc2)s1 + Cl: chlorination of the aromatic ring; -114
NCc1ccc(-c2ccccc2)s1 + O[N+](=O)[O-] -> NCc1ccc(-c2cccc([N+](=O)[O-])c2)s1 + O: nitration of the aromatic ring with nitric acid; -127
NCc1ccc(Br)s1 + C -> CN + Cc1ccc(Br)s1: exchange of groups with methane; 17
NCc1ccc(Br)s1 + O[N+](=O)[O-] -> NCc1sc(Br)cc1[N+](=O)[O-] + O: nitration of the aromatic ring with nitric acid; -121
NCc1ccc(Br)s1 + ClCl -> NCc1sc(Br)cc1Cl + Cl: chlorination of the aromatic ring; -119
NCc1ccc(Br)s1 + ClCl -> NCc1cc(Cl)c(Br)s1 + Cl: chlorination of the aromatic ring; -114
NCc1ccc(Br)s1 + O[N+](=O)[O-] -> NCc1cc([N+](=O)[O-])c(Br)s1 + O: nitration of the aromatic ring with nitric acid; -109
NCc1ccc(Br)s1 + ClCl -> NC(Cl)c1ccc(Br)s1 + Cl: chlorination of a saturated carbon; -143
NCc1ccc(Br)s1 + Cl -> NCc1ccc(Cl)s1 + Br: exchange of bromine for chlorine; 7
NCc1ccc(C(=O)O)s1 + C -> Cc1ccc(CN)s1 + O=CO: exchange of groups with methane; 41
NCc1ccc(C(=O)O)s1 + O[N+](=O)[O-] -> NCc1sc(C(=O)O)cc1[N+](=O)[O-] + O: nitration of the aromatic ring with nitric acid; -120
NCc1ccc(C(=O)O)s1 + C -> CN + Cc1ccc(C(=O)O)s1: exchange of groups with methane; 16
NCc1ccc(C(=O)O)s1 + CO -> COC(=O)c1ccc(CN)s1 + O: esterification with methanol; -21
NCc1ccc(C(=O)O)s1 + ClCl -> NCc1sc(C(=O)O)cc1Cl + Cl: chlorination of the aromatic ring; -119
NCc1ccc(C(=O)O)s1 + ClCl -> NC(Cl)c1ccc(C(=O)O)s1 + Cl: chlorination of a saturated carbon; -142
NCc1ccc(C(=O)O)s1 -> NCc1cccs1 + O=C=O: loss of carbon dioxide; -18
NCc1ccc(C(=O)O)s1 + CN -> CNC(=O)c1ccc(CN)s1 + O: condensation of the acid with methylamine; -25
NCc1ccc(CN)s1 + O[N+](=O)[O-] -> NCc1cc([N+](=O)[O-])c(CN)s1 + O: nitration of the aromatic ring with nitric acid; -126
NCc1ccc(CN)s1 + ClCl -> NCc1cc(Cl)c(CN)s1 + Cl: chlorination of the aromatic ring; -121
NCc1ccc(CN)s1 + ClCl -> NCc1ccc(C(N)Cl)s1 + Cl: chlorination of a saturated carbon; -143
NCc1ccc(CN)s1 + C -> CN + Cc1ccc(CN)s1: exchange of groups with methane; 17